# Proton affinities, computed (gas phase, 298.15 K, machine-learned potential, ±0.03 eV)

## COP(=O)(OC)c1ccc(C=O)o1

| ion formed | atom | proton affinity (eV) |
| --- | --- | --- |
| COP(=[OH+])(OC)c1ccc(C=O)o1 | O | 9.094 |
| COP(=O)(OC)c1ccc(C=[OH+])o1 | O | 8.767 |
| COP(=O)([OH+]C)c1ccc(C=O)o1 | O | 7.843 |

## COP(=O)(OC)c1ccc(Cc2ccccc2)o1

| ion formed | atom | proton affinity (eV) |
| --- | --- | --- |
| COP(=[OH+])(OC)c1ccc(Cc2ccccc2)o1 | O | 9.449 |
| COP(=O)([OH+]C)c1ccc(Cc2ccccc2)o1 | O | 8.243 |

## 2-dimethoxyphosphorylfuran (COP(=O)(OC)c1ccco1)

| ion formed | atom | proton affinity (eV) |
| --- | --- | --- |
| COP(=[OH+])(OC)c1ccco1 | O | 9.301 |
| COP(=O)([OH+]C)c1ccco1 | O | 8.097 |

## COc1ccc(-c2ccc(CC#N)o2)cc1

| ion formed | atom | proton affinity (eV) |
| --- | --- | --- |
| COc1ccc(-c2ccc(CC#[NH+])o2)cc1 | N | 8.343 |
| C[OH+]c1ccc(-c2ccc(CC#N)o2)cc1 | O | 8.116 |